**Reaction thermochemistry (computed, gas phase, 298.15 K, ±0.8 kcal/mol)**

| reaction | type | heat of reaction (kcal/mol) | Gibbs energy of reaction (kcal/mol) |
| --- | --- | --- | --- |
| CC(=O)Nc1ccc(C(C)=O)s1 + water (O) → acetic acid (CC(=O)O) + CC(=O)c1ccc(N)s1 | hydrolysis of the C(=O)-N bond | 2.0 | 0.4 |
| CC(=O)Nc1ccc(C(C)=O)s1 + water (O) → CC(=O)Nc1ccc(C(C)(O)O)s1 | hydration of the carbonyl group | -0.6 | 11.4 |
| CC(=O)Nc1ccc(C(C)=O)s1 + chlorine (ClCl) → CC(=O)Nc1sc(C(C)=O)cc1Cl + hydrogen chloride (Cl) | chlorination of the aromatic ring | -29.4 | -28.8 |
| CC(=O)Nc1ccc(C(C)=O)s1 + methane (C) → ethane (CC) + CC(=O)c1ccc(NC=O)s1 | exchange of groups with methane | 9.3 | 9.2 |
| C=CCCPC#N + hydrogen bromide (Br) → N#CPCCCCBr | addition of hydrogen bromide to the C=C bond | -16.5 | -5.5 |
| C=CCCPC#N + methane (C) → propene (C=CC) + CCPC#N | exchange of groups with methane | 2.9 | 0.6 |
| C=CCCPC#N + water (O) → C=CCCPC(N)=O | addition of water to the C≡N bond | -13.4 | -2.6 |
| C=CCCPC#N + chlorine (ClCl) → C=CCC(Cl)PC#N + hydrogen chloride (Cl) | chlorination of a saturated carbon | -26.8 | -26.4 |
| CC(=O)OC=NC(=O)CC1CC1 + water (O) → acetic acid (CC(=O)O) + O=C(CC1CC1)N=CO | hydrolysis of the C(=O)-O bond | -10.5 | -11.2 |
| CC(=O)OC=NC(=O)CC1CC1 + hydrogen ([H][H]) → CC(=O)OCNC(=O)CC1CC1 | hydrogenation of the C=N bond | -33.5 | -24.2 |
| CC(=O)OC=NC(=O)CC1CC1 + hydrogen ([H][H]) → CCCCC(=O)N=COC(C)=O | opening of the three-membered ring with hydrogen | -36.5 | -28.5 |
| CC(=O)OC=NC(=O)CC1CC1 + chlorine (ClCl) → CC(=O)OC=NC(=O)C(Cl)C1CC1 + hydrogen chloride (Cl) | chlorination of a saturated carbon | -28.2 | -27.4 |
| C#Cc1cccc(CCCc2ccccc2)c1 + chlorine (ClCl) → C#Cc1cc(CCCc2ccccc2)ccc1Cl + hydrogen chloride (Cl) | chlorination of the aromatic ring | -28.4 | -27.7 |
| C#Cc1cccc(CCCc2ccccc2)c1 + methane (C) → acetylene (C#C) + Cc1cccc(CCCc2ccccc2)c1 | exchange of groups with methane | 8.3 | 7.5 |
| C#Cc1cccc(CCCc2ccccc2)c1 + hydrogen ([H][H]) → C=Cc1cccc(CCCc2ccccc2)c1 | hydrogenation of the C#C bond to C=C | -41.2 | -32.4 |
| C#Cc1cccc(CCCc2ccccc2)c1 + methane (C) → C#Cc1cccc(CCC)c1 + toluene (Cc1ccccc1) | exchange of groups with methane | 3.9 | -0.4 |
| C=C(C)CC(C#N)Cc1ccccc1 + nitric acid (O[N+](=O)[O-]) → C=C(C)CC(C#N)Cc1ccc([N+](=O)[O-])cc1 + water (O) | nitration of the aromatic ring with nitric acid | -30.5 | -28.9 |
| C=C(C)CC(C#N)Cc1ccccc1 + methane (C) → isobutene (C=C(C)C) + CC(C#N)Cc1ccccc1 | exchange of groups with methane | 2.3 | -0.5 |
| C=C(C)CC(C#N)Cc1ccccc1 + methane (C) → C=CCC(C#N)Cc1ccccc1 + ethane (CC) | exchange of groups with methane | 5.7 | 4.3 |
| C=C(C)CC(C#N)Cc1ccccc1 + nitric acid (O[N+](=O)[O-]) → C=C(C)CC(C#N)Cc1ccccc1[N+](=O)[O-] + water (O) | nitration of the aromatic ring with nitric acid | -28.0 | -26.8 |
| CSc1c[nH]c2cc(C(N)=O)ccc12 + chlorine (ClCl) → CSc1c[nH]c2cc(C(N)=O)cc(Cl)c12 + hydrogen chloride (Cl) | chlorination of the aromatic ring | -27.9 | -26.9 |
| CSc1c[nH]c2cc(C(N)=O)ccc12 + chlorine (ClCl) → NC(=O)c1ccc2c(SCCl)c[nH]c2c1 + hydrogen chloride (Cl) | chlorination of a saturated carbon | -27.8 | -26.7 |
| CSc1c[nH]c2cc(C(N)=O)ccc12 + hydrogen peroxide (OO) → CS(=O)c1c[nH]c2cc(C(N)=O)ccc12 + water (O) | oxidation of the sulfur atom with hydrogen peroxide | -49.8 | -48.0 |
| CSc1c[nH]c2cc(C(N)=O)ccc12 + methane (C) → CSc1c[nH]c2cc(C)ccc12 + formamide (NC=O) | exchange of groups with methane | 9.5 | 6.2 |
| NCOCC(N)=O + chlorine (ClCl) → NC(=O)COC(N)Cl + hydrogen chloride (Cl) | chlorination of a saturated carbon | -32.3 | -31.0 |
| NCOCC(N)=O + methane (C) → CCOCN + formamide (NC=O) | exchange of groups with methane | 8.4 | 6.4 |
| NCOCC(N)=O + water (O) → ammonia (N) + NCOCC(=O)O | hydrolysis of the C(=O)-N bond | 3.7 | 4.2 |
| NCOCC(N)=O + methane (C) → acetamide (CC(N)=O) + COCN | exchange of groups with methane | 5.5 | 2.6 |
| COc1ccc2ccc(C(C)C)nc2c1 + nitric acid (O[N+](=O)[O-]) → COc1cc2nc(C(C)C)ccc2cc1[N+](=O)[O-] + water (O) | nitration of the aromatic ring with nitric acid | -24.1 | -22.8 |
| COc1ccc2ccc(C(C)C)nc2c1 + chlorine (ClCl) → COc1ccc2cc(Cl)c(C(C)C)nc2c1 + hydrogen chloride (Cl) | chlorination of the aromatic ring | -28.5 | -27.7 |
| COc1ccc2ccc(C(C)C)nc2c1 + chlorine (ClCl) → CC(C)c1ccc2ccc(OCCl)cc2n1 + hydrogen chloride (Cl) | chlorination of a saturated carbon | -29.6 | -28.9 |
| COc1ccc2ccc(C(C)C)nc2c1 + chlorine (ClCl) → COc1cc(Cl)c2ccc(C(C)C)nc2c1 + hydrogen chloride (Cl) | chlorination of the aromatic ring | -29.2 | -28.6 |